Computed bond dissociation enthalpies (isolated molecules, 298.15 K, ±0.5 kcal/mol)

CC#CC(C=O)CS

| bond | radicals formed | bond dissociation enthalpy (kcal/mol) |
| --- | --- | --- |
| C-C | [CH3] (methyl radical) + [C]#CC(C=O)CS | 126.5 |
| C-C | [C]#CC + O=C[CH]CS | 112.9 |
| C-H | CC#CC([CH]S)C=O + [H] (hydrogen atom) | 95.1 |
| C-H | [CH2]C#CC(C=O)CS + [H] (hydrogen atom) | 91.4 |
| C-H | CC#CC([C]=O)CS + [H] (hydrogen atom) | 90.9 |
| S-H | CC#CC(C=O)C[S] + [H] (hydrogen atom) | 87.6 |
| C-H | CC#C[C](C=O)CS + [H] (hydrogen atom) | 78.8 |
| C-S | [CH2]C(C#CC)C=O + [SH] (sulfanyl radical) | 76.3 |
| C-C | CC#C[CH]CS + [CH]=O (formyl radical) | 70.4 |
| C-C | CC#C[CH]C=O + [CH2]S | 65.2 |

CC#CCC(Cl)C=O

| bond | radicals formed | bond dissociation enthalpy (kcal/mol) |
| --- | --- | --- |
| C-C | [CH3] (methyl radical) + [C]#CCC(Cl)C=O | 126.3 |
| C-C | [C]#CC + [CH2]C(Cl)C=O | 123.6 |
| C-H | [CH2]C#CCC(Cl)C=O + [H] (hydrogen atom) | 91.4 |
| C-H | CC#CCC(Cl)[C]=O + [H] (hydrogen atom) | 90.5 |
| C-H | CC#C[CH]C(Cl)C=O + [H] (hydrogen atom) | 88.7 |
| C-H | CC#CC[C](Cl)C=O + [H] (hydrogen atom) | 86.8 |
| C-C | CC#CC[CH]Cl + [CH]=O (formyl radical) | 79.7 |
| C-Cl | CC#CC[CH]C=O + [Cl] (chlorine atom) | 73.9 |
| C-C | [CH2]C#CC + O=C[CH]Cl | 67.4 |

CC#CCC(N)C=O

| bond | radicals formed | bond dissociation enthalpy (kcal/mol) |
| --- | --- | --- |
| C-C | [CH3] (methyl radical) + [C]#CCC(N)C=O | 125.8 |
| C-C | [C]#CC + [CH2]C(N)C=O | 125.2 |
| N-H | CC#CCC([NH])C=O + [H] (hydrogen atom) | 101.6 |
| C-H | [CH2]C#CCC(N)C=O + [H] (hydrogen atom) | 91.3 |
| C-H | CC#C[CH]C(N)C=O + [H] (hydrogen atom) | 89.1 |
| C-H | CC#CCC(N)[C]=O + [H] (hydrogen atom) | 88.8 |
| C-N | CC#CC[CH]C=O + [NH2] (amino radical) | 78.8 |
| C-C | CC#CC[CH]N + [CH]=O (formyl radical) | 76.9 |
| C-H | CC#CC[C](N)C=O + [H] (hydrogen atom) | 73.8 |
| C-C | [CH2]C#CC + N[CH]C=O | 54.1 |

CC#CCCC=O

| bond | radicals formed | bond dissociation enthalpy (kcal/mol) |
| --- | --- | --- |
| C-C | [CH3] (methyl radical) + [C]#CCCC=O | 125.4 |
| C-C | [C]#CC + [CH2]CC=O | 124.1 |
| C-H | CC#CC[CH]C=O + [H] (hydrogen atom) | 91.8 |
| C-H | [CH2]C#CCCC=O + [H] (hydrogen atom) | 91.0 |
| C-H | CC#CCC[C]=O + [H] (hydrogen atom) | 89.4 |
| C-H | CC#C[CH]CC=O + [H] (hydrogen atom) | 89.3 |
| C-C | [CH2]CC#CC + [CH]=O (formyl radical) | 84.6 |
| C-C | [CH2]C#CC + [CH2]C=O | 71.5 |